Conformers, computed (isolated molecules, atoms numbered as in the SMILES, hydrogens last, from a machine-learned potential, ±0.1 kcal/mol):

CO/C(=C\c1ccc(F)cc1)C1CC1

conformer: shape | relative energy (kcal/mol)
1: C1-O2-C3-C4 72°; C3-C4-C5-C6 -158°; O2-C3-C12-C13 -37° | 0.00
2: C1-O2-C3-C4 159°; C3-C4-C5-C6 -174°; O2-C3-C12-C13 -146° | 0.09
3: C1-O2-C3-C4 171°; C3-C4-C5-C6 -180°; O2-C3-C12-C13 -149° | 0.13
4: C1-O2-C3-C4 -159°; C3-C4-C5-C6 -6°; O2-C3-C12-C13 -158° | 0.13
5: C1-O2-C3-C4 178°; C3-C4-C5-C6 -179°; O2-C3-C12-C13 82° | 0.19

COC(=O)/C=C/OCc1cccs1

1: C1-O2-C3-O4 0°; O2-C3-C5-C6 -179°; C5-C6-O7-C8 1°; C6-O7-C8-C9 -179°; O7-C8-C9-C10 119° | 0.00
2: C1-O2-C3-O4 0°; O2-C3-C5-C6 -179°; C5-C6-O7-C8 1°; C6-O7-C8-C9 -73°; O7-C8-C9-C10 134° | 0.10
3: C1-O2-C3-O4 0°; O2-C3-C5-C6 179°; C5-C6-O7-C8 1°; C6-O7-C8-C9 -74°; O7-C8-C9-C10 -37° | 0.61
4: C1-O2-C3-O4 0°; O2-C3-C5-C6 0°; C5-C6-O7-C8 0°; C6-O7-C8-C9 -73°; O7-C8-C9-C10 133° | 0.67
5: C1-O2-C3-O4 0°; O2-C3-C5-C6 180°; C5-C6-O7-C8 -178°; C6-O7-C8-C9 -64°; O7-C8-C9-C10 114° | 0.90

O=C(O)c1cc2nnncc2cn1

1: O1-C2-O3-H14 180°; O1-C2-C4-C5 0°; hydrogen bond O3-H···N13 2.00 Å | 0.00
2: O1-C2-O3-H14 0°; O1-C2-C4-C5 0° | 2.31
3: O1-C2-O3-H14 0°; O1-C2-C4-C5 180° | 3.12

COCC(=O)O[C@H](C)CF

1: C1-O2-C3-C4 74°; O2-C3-C4-O5 0°; C3-C4-O6-C7 -178°; C4-O6-C7-C8 -85°; O6-C7-C9-F10 -67° | 0.00
2: C1-O2-C3-C4 74°; O2-C3-C4-O5 -170°; C3-C4-O6-C7 -178°; C4-O6-C7-C8 -86°; O6-C7-C9-F10 -66° | 0.14
3: C1-O2-C3-C4 -74°; O2-C3-C4-O5 168°; C3-C4-O6-C7 180°; C4-O6-C7-C8 -155°; O6-C7-C9-F10 -179° | 1.08
4: C1-O2-C3-C4 -179°; O2-C3-C4-O5 -1°; C3-C4-O6-C7 -180°; C4-O6-C7-C8 -158°; O6-C7-C9-F10 65° | 1.36
5: C1-O2-C3-C4 175°; O2-C3-C4-O5 155°; C3-C4-O6-C7 -176°; C4-O6-C7-C8 -85°; O6-C7-C9-F10 -68° | 1.72

COC[C@H](O)[C@H](O)c1ccncc1

1: C1-O2-C3-C4 179°; O2-C3-C4-O5 -52°; C3-C4-O5-H20 40°; C3-C4-C6-O7 65°; C4-C6-O7-H22 45°; hydrogen bond O5-H···O2 2.13 Å; hydrogen bond O7-H···O5 2.17 Å | 0.00
2: C1-O2-C3-C4 174°; O2-C3-C4-O5 -54°; C3-C4-O5-H20 40°; C3-C4-C6-O7 64°; C4-C6-O7-H22 46°; hydrogen bond O5-H···O2 2.15 Å; hydrogen bond O7-H···O5 2.18 Å | 0.01
3: C1-O2-C3-C4 180°; O2-C3-C4-O5 71°; C3-C4-O5-H20 -86°; C3-C4-C6-O7 72°; C4-C6-O7-H22 -52°; hydrogen bond O5-H···O7 2.21 Å; hydrogen bond O7-H···O2 1.90 Å | 0.30
4: C1-O2-C3-C4 -79°; O2-C3-C4-O5 -46°; C3-C4-O5-H20 30°; C3-C4-C6-O7 64°; C4-C6-O7-H22 47°; hydrogen bond O5-H···O2 2.10 Å; hydrogen bond O7-H···O5 2.20 Å | 1.15

COC[C@H](O)[C@@H](O)c1ccncc1

1: C1-O2-C3-C4 -175°; O2-C3-C4-O5 59°; C3-C4-O5-H20 -43°; C3-C4-C6-O7 177°; C4-C6-O7-H22 -42°; hydrogen bond O5-H···O2 2.25 Å; hydrogen bond O7-H···O5 2.16 Å | 0.00
2: C1-O2-C3-C4 178°; O2-C3-C4-O5 -55°; C3-C4-O5-H20 47°; C3-C4-C6-O7 176°; C4-C6-O7-H22 -45°; hydrogen bond O5-H···O2 2.20 Å; hydrogen bond O7-H···O5 2.15 Å | 0.64
3: C1-O2-C3-C4 -174°; O2-C3-C4-O5 73°; C3-C4-O5-H20 -88°; C3-C4-C6-O7 75°; C4-C6-O7-H22 -57°; hydrogen bond O5-H···O7 2.18 Å; hydrogen bond O7-H···O2 1.93 Å | 0.94